Bonds broken and formed (computed, isolated molecules, 298.15 K, bond dissociation enthalpies in kJ/mol, machine-learned potential, ±2 kJ/mol)

NCc1nc(Cl)co1 + ammonia (N) → hydrazine (NN) + Cc1nc(Cl)co1; broken N-C in NCc1nc(Cl)co1 306, N-H in ammonia (N) 449; formed N-N in hydrazine (NN) 274, C-H in Cc1nc(Cl)co1 378; ΔH 755 - 652 = 103 kJ/mol

CS(=O)C(F)Cl + chlorine (ClCl) → hydrogen chloride (Cl) + CS(=O)C(F)(Cl)Cl; broken H-C in CS(=O)C(F)Cl 409, Cl-Cl in chlorine (ClCl) 242; formed H-Cl in hydrogen chloride (Cl) 431, C-Cl in CS(=O)C(F)(Cl)Cl 328; ΔH 651 - 759 = -108 kJ/mol